Reaction enthalpies from bond strengths, computed (gas phase, 298.15 K, bond dissociation enthalpies in kcal/mol, ±0.5 kcal/mol)

O=C(O)PCC(F)F + chlorine, ClCl → O=C(O)PC(Cl)C(F)F + hydrogen chloride, Cl
Broken: C-H in O=C(O)PCC(F)F 99.9, Cl-Cl in chlorine, ClCl 57.8
Formed: C-Cl in O=C(O)PC(Cl)C(F)F 77.4, H-Cl in hydrogen chloride, Cl 103.0
ΔH = 157.7 - 180.4 = -22.7 kcal/mol